**Reaction enthalpies from bond strengths (calculated, gas phase, 298.15 K, bond dissociation enthalpies in kJ/mol, from a machine-learned potential, ±2 kJ/mol)**

CC(C)C(C#N)COc1ccccc1 + hydrogen fluoride (F) -> CC(C)F + N#CCCOc1ccccc1; broken C-C in CC(C)C(C#N)COc1ccccc1 345.3, F-H in hydrogen fluoride (F) 570.3; formed C-F in CC(C)F 482.4, C-H in N#CCCOc1ccccc1 395.3; ΔH 915.6 - 877.7 = 37.9 kJ/mol

N#Cc1cccc(CN)c1 + water (O) -> N#Cc1cccc(O)c1 + methylamine (CN); broken C-C in N#Cc1cccc(CN)c1 402.9, O-H in water (O) 496.4; formed C-O in N#Cc1cccc(O)c1 468.3, C-H in methylamine (CN) 387.8; ΔH 899.3 - 856.1 = 43.2 kJ/mol

C#Cc1cnc(OC)cn1 + chlorine (ClCl) -> C#Cc1cnc(OC)c(Cl)n1 + hydrogen chloride (Cl); broken C-H in C#Cc1cnc(OC)cn1 449.9, Cl-Cl in chlorine (ClCl) 242.0; formed C-Cl in C#Cc1cnc(OC)c(Cl)n1 381.0, H-Cl in hydrogen chloride (Cl) 431.1; ΔH 691.9 - 812.1 = -120.2 kJ/mol

N#CC(O)Cc1cccs1 + water (O) -> N#CO + 2-(2-hydroxyethyl)thiophene (OCCc1cccs1); broken C-C in N#CC(O)Cc1cccs1 474.7, O-H in water (O) 496.4; formed C-O in N#CO 491.9, C-H in 2-(2-hydroxyethyl)thiophene (OCCc1cccs1) 399.1; ΔH 971.1 - 891.0 = 80.1 kJ/mol